# Reaction energies (computed, isolated molecules, 298.15 K, from a machine-learned potential, ±0.9 kcal/mol)

reaction: type, ΔH (kcal/mol), Gibbs energy of reaction (kcal/mol)
- C(#CC1CCC(C=Cc2ccsc2)CC1)c1cnn[nH]1 + Br ⇌ BrC(CC1CCC(C#Cc2cnn[nH]2)CC1)c1ccsc1: addition of hydrogen bromide to the C=C bond, -14.3, -2.9
- C(#CC1CCC(C=Cc2ccsc2)CC1)c1cnn[nH]1 + ClCl ⇌ Clc1cscc1C=CC1CCC(C#Cc2cnn[nH]2)CC1 + Cl: chlorination of the aromatic ring, -26.0, -24.5
- C(#CC1CCC(C=Cc2ccsc2)CC1)c1cnn[nH]1 + O ⇌ OC(Cc1ccsc1)C1CCC(C#Cc2cnn[nH]2)CC1: addition of water to the C=C bond, -8.3, 3.4
- C(#CC1CCC(C=Cc2ccsc2)CC1)c1cnn[nH]1 + C ⇌ C=CC1CCC(C#Cc2cnn[nH]2)CC1 + Cc1ccsc1: exchange of groups with methane, 7.6, 4.4
- C(#CC1CCC(C=Cc2ccsc2)CC1)c1cnn[nH]1 + O ⇌ OC(CC1CCC(C#Cc2cnn[nH]2)CC1)c1ccsc1: addition of water to the C=C bond, -7.0, 5.1
- C(#CC1CCC(C=Cc2ccsc2)CC1)c1cnn[nH]1 + [H][H] ⇌ C(=CC1CCC(C=Cc2cnn[nH]2)CC1)c1ccsc1: hydrogenation of the C#C bond to C=C, -40.4, -31.3
- C(#CC1CCC(C=Cc2ccsc2)CC1)c1cnn[nH]1 + ClCl ⇌ ClC1CC(C=Cc2ccsc2)CCC1C#Cc1cnn[nH]1 + Cl: chlorination of a saturated carbon, -30.4, -29.4
- C(#CC1CCC(C=Cc2ccsc2)CC1)c1cnn[nH]1 + Cl ⇌ ClC(Cc1ccsc1)C1CCC(C#Cc2cnn[nH]2)CC1: addition of hydrogen chloride to the C=C bond, -13.4, -1.4
- C(#CC1CCCC1)c1cccc2[nH]ncc12 + ClCl ⇌ Clc1cc(C#CC2CCCC2)c2cn[nH]c2c1 + Cl: chlorination of the aromatic ring, -28.8, -28.4
- C(#CC1CCCC1)c1cccc2[nH]ncc12 + [H][H] ⇌ C(=CC1CCCC1)c1cccc2[nH]ncc12: hydrogenation of the C#C bond to C=C, -38.9, -30.0
- C(#CC1CCCC1)c1cccc2[nH]ncc12 + ClCl ⇌ Clc1n[nH]c2cccc(C#CC3CCCC3)c12 + Cl: chlorination of the aromatic ring, -26.9, -25.9
- C(#CC1CCCC1)c1cccc2[nH]ncc12 + O[N+](=O)[O-] ⇌ O=[N+]([O-])c1ccc2[nH]ncc2c1C#CC1CCCC1 + O: nitration of the aromatic ring with nitric acid, -28.0, -26.1
- C(#CC1CCCC1)c1cccc2[nH]ncc12 + C ⇌ C#Cc1cccc2[nH]ncc12 + CC1CCCC1: exchange of groups with methane, 7.4, 5.1
- C(#CC1CCCC1)c1cccc2[nH]ncc12 + O[N+](=O)[O-] ⇌ O=[N+]([O-])c1n[nH]c2cccc(C#CC3CCCC3)c12 + O: nitration of the aromatic ring with nitric acid, -23.8, -21.8
- C(#CC1CCCC1)c1cccc2[nH]ncc12 + ClCl ⇌ ClC1CCCC1C#Cc1cccc2[nH]ncc12 + Cl: chlorination of a saturated carbon, -31.4, -30.4
- C(#CC1CCCC1)c1cccc2[nH]ncc12 + ClCl ⇌ ClC1CCC(C#Cc2cccc3[nH]ncc23)C1 + Cl: chlorination of a saturated carbon, -31.5, -30.4
- C(#CC1CCCCC1)c1ccccn1 + C ⇌ C#Cc1ccccn1 + CC1CCCCC1: exchange of groups with methane, 7.1, 5.1
- C(#CC1CCCCC1)c1ccccn1 + [H][H] ⇌ C(=CC1CCCCC1)c1ccccn1: hydrogenation of the C#C bond to C=C, -42.4, -33.5
- C(#CC1CCCCC1)c1ccccn1 + ClCl ⇌ Clc1cccnc1C#CC1CCCCC1 + Cl: chlorination of the aromatic ring, -28.2, -27.6
- C(#CC1CCCCC1)c1ccccn1 + O[N+](=O)[O-] ⇌ O=[N+]([O-])c1cccc(C#CC2CCCCC2)n1 + O: nitration of the aromatic ring with nitric acid, -28.8, -27.3
- C(#CC1CCCCC1)c1ccccn1 + ClCl ⇌ ClC1CCCCC1C#Cc1ccccn1 + Cl: chlorination of a saturated carbon, -31.7, -30.8
- C(#CC1CCCCC1)c1ccccn1 + ClCl ⇌ ClC1CCC(C#Cc2ccccn2)CC1 + Cl: chlorination of a saturated carbon, -32.2, -31.6
- C(#CC1CCCCC1)c1ccccn1 + O[N+](=O)[O-] ⇌ O=[N+]([O-])c1ccnc(C#CC2CCCCC2)c1 + O: nitration of the aromatic ring with nitric acid, -28.2, -26.7
- C(#CC1CCCCC1)c1ccccn1 + ClCl ⇌ Clc1ccc(C#CC2CCCCC2)nc1 + Cl: chlorination of the aromatic ring, -28.6, -28.0